Reaction energies (calculated, gas phase, 298.15 K, ±2 to 4 kJ/mol)

| reaction | ΔH (kJ/mol) |
| --- | --- |
| CC(C)C(C)(C)CC#N + water (O) → CC(C)C(C)(C)CC(N)=O | -61 |
| CC(C)C(C)(C)CC#N + chlorine (ClCl) → CC(C)C(C)(C)C(Cl)C#N + hydrogen chloride (Cl) | -99 |
| C=Cc1cccc(C(=O)O)n1 + methylamine (CN) → C=Cc1cccc(C(=O)NC)n1 + water (O) | -39 |
| C=Cc1cccc(C(=O)O)n1 + nitric acid (O[N+](=O)[O-]) → C=Cc1cc([N+](=O)[O-])cc(C(=O)O)n1 + water (O) | -109 |
| Cc1ccc(COO)cc1 + chlorine (ClCl) → Cc1ccc(COO)cc1Cl + hydrogen chloride (Cl) | -126 |
| Cc1ccc(COO)cc1 + chlorine (ClCl) → OOCc1ccc(CCl)cc1 + hydrogen chloride (Cl) | -113 |
| O=C=CC=CCl + hydrogen bromide (Br) → O=C=CC(Br)CCl | -51 |
| O=C=CC=CCl + bromine (BrBr) → O=C=CC(Br)C(Cl)Br | -82 |
| NC(=O)C=CC(=O)OCc1ccc(F)cc1 + water (O) → ammonia (N) + O=C(O)C=CC(=O)OCc1ccc(F)cc1 | 7 |
| NC(=O)C=CC(=O)OCc1ccc(F)cc1 + methane (C) → C=CC(=O)OCc1ccc(F)cc1 + acetamide (CC(N)=O) | 18 |
| CCOC(F)(F)[Si](C)(CC#N)c1cc(F)sn1 + methane (C) → hydrogen cyanide (C#N) + CCOC(F)(F)[Si](C)(CC)c1cc(F)sn1 | 49 |
| CCOC(F)(F)[Si](C)(CC#N)c1cc(F)sn1 + nitric acid (O[N+](=O)[O-]) → CCOC(F)(F)[Si](C)(CC#N)c1nsc(F)c1[N+](=O)[O-] + water (O) | -95 |